Distorted molecules, calculated positions (bohr) and forces (hartree/bohr, ±0.00018). Atoms in the order of the SMILES, hydrogens last

C#CC[C@@H](C)C(=O)N=[N+]=[N-]

Energy above the relaxed shape: 0.0346 hartree

atom x y z Fx Fy Fz
C1 6.065 -0.762 2.564 -0.0009 -0.0002 -0.0005
C2 4.100 -1.347 1.572 0.0000 0.0007 0.0004
C3 1.696 -2.018 0.392 -0.0010 -0.0014 -0.0004
C4 -0.173 0.186 0.433 -0.0063 0.0060 0.0016
C5 0.767 2.442 -1.111 -0.0005 -0.0001 -0.0002
C6 -2.685 -0.681 -0.589 -0.0199 -0.0076 -0.0086
O7 -3.044 -2.604 -1.757 0.0048 0.0082 0.0057
N8 -4.878 1.021 -0.143 0.2670 0.0675 0.1046
N9 -6.710 0.439 -0.935 -0.2132 -0.0633 -0.0896
N10 -8.647 -0.011 -1.674 -0.0294 -0.0104 -0.0132
H11 7.805 -0.271 3.431 0.0002 0.0000 0.0001
H12 2.014 -2.605 -1.557 0.0001 0.0000 -0.0002
H13 0.884 -3.641 1.364 0.0000 -0.0001 0.0001
H14 -0.478 0.802 2.379 -0.0003 0.0002 0.0000
H15 -0.576 3.995 -1.034 -0.0002 0.0004 -0.0001
H16 2.571 3.083 -0.362 -0.0004 -0.0001 0.0001
H17 1.038 1.897 -3.080 -0.0001 0.0000 0.0001

CC(=O)O[C@@H](CN)CCCO

Energy above the relaxed shape: 0.1614 hartree

atom x y z Fx Fy Fz
C1 1.209 -5.893 -1.987 0.1848 0.0658 0.0438
C2 1.037 -3.140 -2.459 0.0950 0.0912 -0.0594
O3 2.454 -1.717 -3.889 -0.0358 -0.0751 0.0286
O4 -0.477 -1.933 -1.040 -0.0635 0.0226 0.0254
C5 -0.889 0.966 -1.409 -0.1341 -0.0978 0.1427
C6 -3.556 1.397 -2.507 0.1697 0.0426 -0.1383
N7 -3.340 0.421 -5.296 -0.0681 0.0178 0.0476
C8 -1.051 1.669 1.525 0.0606 0.0763 -0.0799
C9 1.517 1.383 2.837 -0.0066 0.0486 0.0125
C10 1.450 2.629 5.543 0.0203 -0.0682 -0.0104
O11 3.907 1.896 6.931 -0.0209 0.0431 -0.0428
H12 2.725 -6.567 -3.173 -0.0113 -0.0117 -0.0130
H13 -0.449 -6.433 -2.097 -0.1555 -0.0766 -0.0131
H14 2.090 -6.206 -0.002 -0.0242 0.0090 -0.0281
H15 0.661 1.518 -2.120 0.1038 0.0515 -0.0687
H16 -4.958 0.705 -1.566 -0.0835 -0.0424 0.0543
H17 -3.451 3.465 -2.770 -0.0200 -0.0068 0.0070
H18 -3.487 -1.417 -5.462 -0.0043 -0.0274 0.0056
H19 -1.878 0.912 -6.272 0.0385 0.0205 -0.0091
H20 -1.340 3.774 1.232 0.0006 -0.0132 0.0121
H21 -2.772 1.080 2.171 -0.0347 -0.0299 0.0322
H22 3.110 2.310 1.633 -0.0291 -0.0203 0.0193
H23 1.805 -0.534 3.157 0.0166 -0.0340 0.0010
H24 -0.282 1.858 6.476 0.0249 -0.0057 0.0059
H25 0.981 4.533 5.428 0.0116 0.0426 0.0006
H26 5.283 2.816 5.948 -0.0347 -0.0221 0.0239

CN(/C=C/C1CC1)CC=O

Energy above the relaxed shape: 0.0101 hartree

atom x y z Fx Fy Fz
C1 -0.119 5.194 -1.699 -0.0006 0.0002 -0.0003
N2 -0.905 2.970 -0.297 0.0008 0.0017 -0.0029
C3 0.379 0.758 -0.923 0.0035 -0.0186 0.0405
C4 1.042 -1.086 0.822 0.0119 0.0014 -0.1283
C5 2.201 -3.512 -0.200 -0.0055 0.0103 0.0175
C6 1.680 -4.568 -2.782 -0.0025 0.0042 0.0013
C7 0.559 -5.823 -0.490 0.0020 -0.0018 0.0000
C8 -1.311 3.388 2.364 -0.0005 0.0001 -0.0009
C9 -3.226 1.540 3.417 -0.0003 -0.0004 0.0004
O10 -3.472 1.132 5.644 0.0002 0.0001 -0.0005
H11 0.003 4.725 -3.698 0.0000 0.0001 0.0001
H12 -1.519 6.681 -1.465 -0.0001 0.0005 -0.0002
H13 1.724 5.911 -1.084 0.0000 -0.0002 0.0001
H14 0.742 0.568 -2.928 0.0015 -0.0034 0.0027
H15 0.775 -0.917 2.678 -0.0103 0.0066 0.0714
H16 4.074 -3.891 0.534 0.0002 -0.0010 -0.0006
H17 3.206 -5.521 -3.743 0.0002 0.0008 0.0005
H18 0.407 -3.543 -4.003 -0.0002 -0.0005 -0.0002
H19 1.317 -7.624 0.094 -0.0004 -0.0002 -0.0004
H20 -1.440 -5.571 -0.173 -0.0003 0.0002 -0.0001
H21 0.423 3.292 3.499 0.0005 -0.0001 0.0000
H22 -2.117 5.272 2.612 0.0001 -0.0001 0.0000
H23 -4.446 0.638 1.986 -0.0002 0.0001 -0.0001

CC(C)[C@H]1C=C[C@H](c2ccncc2)C=C1

Energy above the relaxed shape: 0.1064 hartree

atom x y z Fx Fy Fz
C1 -4.323 3.932 2.361 0.0455 0.0431 0.0117
C2 -4.565 3.235 -0.387 -0.0272 0.0750 -0.0270
C3 -7.215 2.350 -0.919 -0.0294 0.0152 0.0014
C4 -2.585 1.611 -1.426 0.0494 -0.0533 0.0589
C5 -0.036 2.786 -1.404 0.0622 -0.0257 0.0431
C6 2.112 1.862 -0.071 -0.0892 0.0176 -0.0358
C7 1.915 -0.530 1.471 0.0234 -0.0364 -0.1122
C8 4.117 -2.368 0.463 -0.1157 0.0520 -0.0772
C9 6.002 -2.930 1.879 0.0891 -0.0454 0.0751
C10 7.826 -4.598 1.040 0.0075 -0.0104 -0.0004
N11 7.834 -5.554 -1.299 0.1194 -0.0476 0.0891
C12 6.150 -4.922 -2.682 -0.1653 0.0623 -0.1618
C13 4.073 -3.297 -2.042 0.0080 0.0098 0.0127
C14 -0.517 -1.964 1.108 0.0658 0.0399 0.0260
C15 -2.436 -0.994 0.060 -0.0933 0.0518 -0.0683
H16 -4.361 2.263 3.513 -0.0062 -0.0070 0.0094
H17 -2.316 4.858 2.743 -0.0395 -0.0194 -0.0081
H18 -5.719 5.399 2.992 0.0094 -0.0193 -0.0071
H19 -4.363 5.067 -1.635 -0.0034 -0.0240 0.0263
H20 -7.688 2.065 -2.883 0.0095 -0.0084 -0.0101
H21 -7.610 0.657 0.124 -0.0063 -0.0106 0.0045
H22 -8.707 3.777 -0.412 0.0189 -0.0103 0.0058
H23 -2.944 1.297 -3.317 -0.0161 -0.0152 -0.0424
H24 0.104 4.448 -2.529 0.0071 0.0136 -0.0057
H25 3.808 2.937 -0.192 0.0130 0.0015 0.0018
H26 2.342 -0.140 3.256 0.0132 0.0117 0.0821
H27 6.080 -2.473 3.849 0.0006 0.0097 0.0074
H28 9.269 -5.365 2.229 0.0062 0.0041 0.0089
H29 5.925 -5.435 -4.865 0.0196 -0.0024 0.0466
H30 2.650 -2.609 -3.447 0.0149 -0.0134 0.0157
H31 -0.626 -3.617 2.054 -0.0035 -0.0553 0.0276
H32 -4.288 -1.940 0.008 0.0123 -0.0033 0.0019

C#C[C@@H]1C[C@@H]1c1ccc(Cl)cc1

Energy above the relaxed shape: 0.2299 hartree

atom x y z Fx Fy Fz
C1 1.425 1.881 5.211 0.0053 -0.1783 -0.0725
C2 1.492 -0.473 4.422 0.0051 0.1069 0.0219
C3 1.727 -2.823 2.799 -0.0150 -0.0091 0.1259
C4 3.781 -3.085 1.029 0.0085 0.0992 -0.0707
C5 0.767 -2.724 0.259 0.0184 -0.1399 -0.0033
C6 -0.402 -0.664 -0.902 0.0884 0.0435 -0.0882
C7 -2.738 0.073 -0.317 0.0215 -0.1970 0.1995
C8 -3.901 1.794 -1.183 -0.1680 0.2960 -0.1337
C9 -2.659 3.510 -3.198 -0.1617 -0.0035 0.0778
Cl10 -4.657 6.245 -4.463 0.0380 -0.0444 0.0183
C11 -0.484 2.811 -3.837 0.1419 -0.0065 -0.0798
C12 0.927 0.712 -2.870 -0.1100 -0.0063 0.0702
H13 1.343 3.317 6.456 -0.0029 0.0429 0.0314
H14 1.364 -4.717 4.135 0.0053 0.0533 -0.0395
H15 4.684 -4.770 0.611 0.0088 -0.0317 -0.0033
H16 5.057 -1.213 0.224 -0.0410 -0.0547 0.0353
H17 -0.178 -4.858 -0.163 0.0241 0.0623 0.0035
H18 -3.690 -0.889 1.687 0.0270 0.0196 -0.0610
H19 -5.821 2.870 -0.600 0.0433 -0.0433 -0.0050
H20 0.337 3.937 -5.345 0.0098 -0.0023 -0.0006
H21 2.582 -0.110 -3.360 0.0531 -0.0066 -0.0261

CC(=O)C/C=C\[C@@H](O)Cc1ccccc1

Energy above the relaxed shape: 0.0221 hartree

atom x y z Fx Fy Fz
C1 -5.378 -2.659 4.060 0.0063 0.0076 -0.0234
C2 -3.032 -0.966 3.961 -0.0161 0.0050 0.0505
O3 -1.729 -0.663 5.893 -0.0145 -0.0066 -0.0372
C4 -2.574 0.393 1.533 0.0111 -0.0308 -0.0303
C5 -1.501 2.937 1.777 0.0030 0.0201 -0.0016
C6 0.905 3.639 1.955 0.0186 0.0030 0.0051
C7 3.255 1.965 2.065 -0.0136 0.0167 0.0139
O8 2.804 -0.436 3.091 0.0055 -0.0078 -0.0060
C9 4.478 1.680 -0.498 0.0035 -0.0160 -0.0011
C10 2.851 0.336 -2.325 -0.0291 -0.0321 -0.0199
C11 2.704 -2.360 -2.369 0.0287 0.0135 0.0291
C12 1.112 -3.689 -3.903 -0.0362 0.0408 -0.0465
C13 -0.516 -2.360 -5.670 0.0517 0.0465 0.0573
C14 -0.402 0.365 -5.616 -0.0086 -0.0508 -0.0012
C15 1.188 1.627 -3.950 0.0149 -0.0268 0.0020
H16 -5.226 -3.927 2.392 -0.0048 0.0027 0.0120
H17 -7.130 -1.520 3.772 0.0148 -0.0061 0.0031
H18 -5.463 -3.688 5.817 0.0003 -0.0028 0.0021
H19 -1.200 -0.933 0.549 -0.0127 0.0153 0.0063
H20 -4.268 0.451 0.279 0.0096 -0.0036 0.0146
H21 -2.869 4.454 1.748 -0.0026 0.0017 0.0019
H22 1.365 5.663 2.146 -0.0061 -0.0101 -0.0034
H23 4.592 3.004 3.263 0.0013 -0.0014 0.0002
H24 1.641 -0.306 4.483 -0.0034 0.0032 0.0033
H25 4.869 3.484 -1.276 0.0067 0.0218 -0.0030
H26 6.264 0.689 -0.256 0.0013 -0.0013 0.0005
H27 3.961 -3.400 -1.041 -0.0112 0.0085 -0.0118
H28 1.070 -5.656 -3.986 0.0027 -0.0299 0.0051
H29 -1.705 -3.284 -6.919 -0.0203 -0.0178 -0.0208
H30 -1.669 1.325 -6.882 0.0011 0.0083 -0.0017
H31 1.313 3.596 -4.034 -0.0020 0.0291 0.0008